## Calculated bond dissociation enthalpies (gas phase, 298.15 K, machine-learned potential, ±1.8 kJ/mol)

### CC(=O)OCNCO

bond	radicals formed	bond dissociation enthalpy (kJ/mol)
C-C	methyl radical, [CH3] + O=[C]OCNCO	389
C-O	acetyl radical, C[C]=O + [O]CNCO	416
C-O	CC([O])=O + [CH2]NCO	361
C-N	[CH2]OC(C)=O + [NH]CO	371
C-N	CC(=O)OC[NH] + [CH2]O	370
C-O	[CH2]NCOC(C)=O + hydroxyl radical, [OH]	384
C-H	[CH2]C(=O)OCNCO + hydrogen atom, [H]	412
C-H	CC(=O)O[CH]NCO + hydrogen atom, [H]	410
N-H	CC(=O)OC[N]CO + hydrogen atom, [H]	424
C-H	CC(=O)OCN[CH]O + hydrogen atom, [H]	403
O-H	CC(=O)OCNC[O] + hydrogen atom, [H]	439

### CC(S)N=O

bond	radicals formed	bond dissociation enthalpy (kJ/mol)
C-C	methyl radical, [CH3] + O=N[CH]S	250
C-S	C[CH]N=O + sulfanyl radical, [SH]	184
C-N	C[CH]S + [N]=O	144
C-H	[CH2]C(S)N=O + hydrogen atom, [H]	423
C-H	C[C](S)N=O + hydrogen atom, [H]	293
S-H	CC([S])N=O + hydrogen atom, [H]	368